## Calculated conformers (isolated molecules, atoms numbered as in the SMILES, hydrogens last, machine-learned potential, ±0.1 kcal/mol)

### O=C(Cc1cccs1)C[C@@H]1CO1

| conformer | shape | energy above the lowest (kcal/mol) |
| --- | --- | --- |
| 1 | O1-C2-C3-C4 124°; C2-C3-C4-C5 105°; O1-C2-C9-C10 105°; C2-C9-C10-C11 144° | 0.00 |
| 2 | O1-C2-C3-C4 119°; C2-C3-C4-C5 -68°; O1-C2-C9-C10 101°; C2-C9-C10-C11 142° | 0.31 |
| 3 | O1-C2-C3-C4 -139°; C2-C3-C4-C5 -107°; O1-C2-C9-C10 -89°; C2-C9-C10-C11 33° | 0.54 |
| 4 | O1-C2-C3-C4 106°; C2-C3-C4-C5 -63°; O1-C2-C9-C10 -16°; C2-C9-C10-C11 -94° | 0.89 |

### O=C(Nc1nsc(Br)c1Cl)[C@@H]1CN[C@@H]2CCC[C@H]2C1

| conformer | shape | energy above the lowest (kcal/mol) |
| --- | --- | --- |
| 1 | O1-C2-N3-C4 -172°; C2-N3-C4-N5 -5°; O1-C2-C11-C12 18°; C2 on C11 axial; C15 on C14 equatorial; C17 on C18 equatorial | 0.00 |
| 2 | O1-C2-N3-C4 173°; C2-N3-C4-N5 1°; O1-C2-C11-C12 106°; C2 on C11 axial; C15 on C14 equatorial; C17 on C18 equatorial | 1.31 |
| 3 | O1-C2-N3-C4 10°; C2-N3-C4-N5 121°; O1-C2-C11-C12 18°; C2 on C11 axial; C15 on C14 equatorial; C17 on C18 equatorial | 1.97 |
| 4 | O1-C2-N3-C4 5°; C2-N3-C4-N5 122°; O1-C2-C11-C12 126°; C2 on C11 axial; C15 on C14 equatorial; C17 on C18 equatorial | 2.80 |
| 5 | O1-C2-N3-C4 -172°; C2-N3-C4-N5 115°; O1-C2-C11-C12 66°; C2 on C11 axial; C15 on C14 equatorial; C17 on C18 equatorial | 4.20 |

### C=C/C=C/C(=C)c1ccc(OC)cc1

| conformer | shape | energy above the lowest (kcal/mol) |
| --- | --- | --- |
| 1 | C1-C2-C3-C4 180°; C3-C4-C5-C6 180°; C4-C5-C7-C8 90°; C9-C10-O11-C12 179° | 0.00 |
| 2 | C1-C2-C3-C4 180°; C3-C4-C5-C6 -37°; C4-C5-C7-C8 -32°; C9-C10-O11-C12 -1° | 0.75 |
| 3 | C1-C2-C3-C4 -180°; C3-C4-C5-C6 36°; C4-C5-C7-C8 34°; C9-C10-O11-C12 -180° | 0.83 |
| 4 | C1-C2-C3-C4 180°; C3-C4-C5-C6 25°; C4-C5-C7-C8 137°; C9-C10-O11-C12 0° | 2.18 |
| 5 | C1-C2-C3-C4 -29°; C3-C4-C5-C6 -170°; C4-C5-C7-C8 56°; C9-C10-O11-C12 -180° | 2.49 |

### C=C/C=C\C(=C)c1ccc(OC)cc1

| conformer | shape | energy above the lowest (kcal/mol) |
| --- | --- | --- |
| 1 | C1-C2-C3-C4 -175°; C3-C4-C5-C6 49°; C4-C5-C7-C8 32°; C9-C10-O11-C12 1° | 0.00 |
| 2 | C1-C2-C3-C4 175°; C3-C4-C5-C6 -48°; C4-C5-C7-C8 -34°; C9-C10-O11-C12 -179° | 0.12 |
| 3 | C1-C2-C3-C4 179°; C3-C4-C5-C6 155°; C4-C5-C7-C8 135°; C9-C10-O11-C12 1° | 0.32 |
| 4 | C1-C2-C3-C4 178°; C3-C4-C5-C6 154°; C4-C5-C7-C8 135°; C9-C10-O11-C12 -178° | 0.37 |
| 5 | C1-C2-C3-C4 -175°; C3-C4-C5-C6 47°; C4-C5-C7-C8 -38°; C9-C10-O11-C12 1° | 1.84 |